# Computed reaction thermochemistry (gas phase, 298.15 K, from a machine-learned potential, ±3 kJ/mol)

reaction	heat of reaction (kJ/mol)
Cc1cc(=O)cco1 + ClCl → Cc1occc(=O)c1Cl + Cl	-108
Cc1cc(=O)cco1 + ClCl → Cc1cc(=O)cc(Cl)o1 + Cl	-116
Cc1cc(=O)cco1 + ClCl → O=c1ccoc(CCl)c1 + Cl	-100
Cc1cc(=O)cco1 + O[N+](=O)[O-] → Cc1cc(=O)cc([N+](=O)[O-])o1 + O	-97